Computed electron affinities of radicals (gas phase, 298.15 K, from a machine-learned potential, ±2 kJ/mol)

radical	anion	electron affinity (kJ/mol)
CCCC[C](C)C(N)=O	CCCC[C-](C)C(N)=O	123.0
CS[CH]C(=O)CBr	CS[CH-]C(=O)CBr	209.2
CSCC(=O)[CH]Br	CSCC(=O)[CH-]Br	225.8
CC#CC(=O)C=CC[O]	CC#CC(=O)C=CC[O-]	237.0
CCCCC(C)C([NH])=O	CCCCC(C)C([NH-])=O	279.4